Conformers (calculated, isolated molecules, atoms numbered as in the SMILES, hydrogens last, ±0.1 kcal/mol)

Fc1cc(CO[C@@H]2CCO[C@@H]3C[C@H]4CCCC[C@H]4[C@@H]3C2)ccn1:

conformer: shape | energy above the lowest (kcal/mol)
1: C3-C4-C5-O6 35°; C4-C5-O6-C7 68°; C5-O6-C7-C8 -174°; C12 on C13 equatorial; C19 on C18 axial | 0.00
2: C3-C4-C5-O6 163°; C4-C5-O6-C7 174°; C5-O6-C7-C8 -80°; C12 on C13 equatorial; C19 on C18 axial | 0.62
3: C3-C4-C5-O6 137°; C4-C5-O6-C7 -84°; C5-O6-C7-C8 -160°; C12 on C13 equatorial; C19 on C18 axial | 0.72
4: C3-C4-C5-O6 -145°; C4-C5-O6-C7 97°; C5-O6-C7-C8 -70°; C12 on C13 equatorial; C19 on C18 axial | 0.74
5: C3-C4-C5-O6 29°; C4-C5-O6-C7 72°; C5-O6-C7-C8 -173°; C12 on C13 axial; C19 on C18 equatorial | 1.41

C[C@@](Cc1ncncn1)(NN)c1noc(N)n1:

1: C1-C2-C3-C4 -168°; C2-C3-C4-N5 104°; C1-C2-N10-N11 73°; C2-N10-N11-H26 92°; C1-C2-C12-N13 23°; hydrogen bond N10-H···N9 2.25 Å | 0.00
2: C1-C2-C3-C4 -168°; C2-C3-C4-N5 106°; C1-C2-N10-N11 68°; C2-N10-N11-H26 -152°; C1-C2-C12-N13 -143°; hydrogen bond N10-H···N9 2.24 Å | 0.31
3: C1-C2-C3-C4 -169°; C2-C3-C4-N5 -74°; C1-C2-N10-N11 73°; C2-N10-N11-H26 41°; C1-C2-C12-N13 16°; hydrogen bond N10-H···N5 2.26 Å | 1.01
4: C1-C2-C3-C4 73°; C2-C3-C4-N5 99°; C1-C2-N10-N11 65°; C2-N10-N11-H26 31°; C1-C2-C12-N13 -15° | 1.81
5: C1-C2-C3-C4 71°; C2-C3-C4-N5 -80°; C1-C2-N10-N11 60°; C2-N10-N11-H26 31°; C1-C2-C12-N13 123°; hydrogen bond N11-H···N17 2.18 Å | 2.59